Conformers of CN1CCc2c1cncc2[Si](C)(C)CB(O)O (calculated, gas phase, atoms numbered as in the SMILES, hydrogens last, ±0.004 eV)

conformer: shape, energy above the lowest (eV)
1: C9-C10-Si11-C12 -131°; C10-Si11-C14-B15 -68°; Si11-C14-B15-O16 -117°; C14-B15-O16-H35 177°; C14-B15-O17-H36 -4°, 0.000
2: C9-C10-Si11-C12 -144°; C10-Si11-C14-B15 57°; Si11-C14-B15-O16 94°; C14-B15-O16-H35 5°; C14-B15-O17-H36 2°, 0.052
3: C9-C10-Si11-C12 128°; C10-Si11-C14-B15 64°; Si11-C14-B15-O16 118°; C14-B15-O16-H35 3°; C14-B15-O17-H36 5°, 0.104
4: C9-C10-Si11-C12 112°; C10-Si11-C14-B15 165°; Si11-C14-B15-O16 -98°; C14-B15-O16-H35 177°; C14-B15-O17-H36 -179°, 0.165
5: C9-C10-Si11-C12 111°; C10-Si11-C14-B15 -171°; Si11-C14-B15-O16 -81°; C14-B15-O16-H35 180°; C14-B15-O17-H36 -177°, 0.170